Effects of one substituent (computed, gas phase, 298.15 K, ±2 kJ/mol):

**Bond dissociation enthalpy**

substituent: molecule | product | bond dissociation enthalpy (kJ/mol)
vinyl: C=CCSCS | C=C[CH]SCS + [H] | 352.0
cyano: N#CCSCS | N#C[CH]SCS + [H] | 358.2
acetyl: CC(=O)CSCS | CC(=O)[CH]SCS + [H] | 360.7
methoxycarbonyl: COC(=O)CSCS | COC(=O)[CH]SCS + [H] | 362.5
amino: NCSCS | N[CH]SCS + [H] | 372.0
dimethylamino: CN(C)CSCS | CN(C)[CH]SCS + [H] | 373.9
carbamoyl: NC(=O)CSCS | NC(=O)[CH]SCS + [H] | 377.1
methylthio: CSCSCS | CS[CH]SCS + [H] | 377.7
mercapto: SCSCS | S[CH]SCS + [H] | 382.7
acetamido: CC(=O)NCSCS | CC(=O)N[CH]SCS + [H] | 384.0
methoxy: COCSCS | CO[CH]SCS + [H] | 389.0
bromo: SCSCBr | SCS[CH]Br + [H] | 393.1
chloro: SCSCCl | SCS[CH]Cl + [H] | 393.2
ethyl: CCCSCS | CC[CH]SCS + [H] | 393.4
tert-butyl: CC(C)(C)CSCS | CC(C)(C)[CH]SCS + [H] | 393.5
2-oxopropyl: CC(=O)CCSCS | CC(=O)C[CH]SCS + [H] | 394.6
H: CSCS | [CH2]SCS + [H] | 395.9
trifluoromethyl: FC(F)(F)CSCS | FC(F)(F)[CH]SCS + [H] | 401.0
acetoxy: CC(=O)OCSCS | CC(=O)O[CH]SCS + [H] | 401.7
fluoro: FCSCS | F[CH]SCS + [H] | 405.0

substituent: molecule | product | bond dissociation enthalpy (kJ/mol)
tert-butyl: CC(C)c1cncc(C(C)(C)C)c1 | CC(C)c1[c]c(C(C)(C)C)cnc1 + [H] | 460.4
carbamoyl: CC(C)c1cncc(C(N)=O)c1 | CC(C)c1[c]c(C(N)=O)cnc1 + [H] | 462.2
cyclopropyl: CC(C)c1cncc(C2CC2)c1 | CC(C)c1[c]c(C2CC2)cnc1 + [H] | 463.6
vinyl: C=Cc1cncc(C(C)C)c1 | C=Cc1[c]c(C(C)C)cnc1 + [H] | 464.1
methyl: Cc1cncc(C(C)C)c1 | Cc1[c]c(C(C)C)cnc1 + [H] | 464.6
ethyl: CCc1cncc(C(C)C)c1 | CCc1[c]c(C(C)C)cnc1 + [H] | 464.7
acetyl: CC(=O)c1cncc(C(C)C)c1 | CC(=O)c1[c]c(C(C)C)cnc1 + [H] | 465.5
phenyl: CC(C)c1cncc(-c2ccccc2)c1 | CC(C)c1[c]c(-c2ccccc2)cnc1 + [H] | 465.7
aminomethyl: CC(C)c1cncc(CN)c1 | CC(C)c1[c]c(CN)cnc1 + [H] | 466.2
benzyl: CC(C)c1cncc(Cc2ccccc2)c1 | CC(C)c1[c]c(Cc2ccccc2)cnc1 + [H] | 467.3
hydroxymethyl: CC(C)c1cncc(CO)c1 | CC(C)c1[c]c(CO)cnc1 + [H] | 468.5
acetamido: CC(=O)Nc1cncc(C(C)C)c1 | CC(=O)Nc1[c]c(C(C)C)cnc1 + [H] | 469.3
hydroxy: CC(C)c1cncc(O)c1 | CC(C)c1[c]c(O)cnc1 + [H] | 470.9
bromo: CC(C)c1cncc(Br)c1 | CC(C)c1[c]c(Br)cnc1 + [H] | 471.6
methoxycarbonyl: COC(=O)c1cncc(C(C)C)c1 | COC(=O)c1[c]c(C(C)C)cnc1 + [H] | 471.8
carboxy: CC(C)c1cncc(C(=O)O)c1 | CC(C)c1[c]c(C(=O)O)cnc1 + [H] | 472.3
trifluoromethyl: CC(C)c1cncc(C(F)(F)F)c1 | CC(C)c1[c]c(C(F)(F)F)cnc1 + [H] | 472.3
methylsulfonyl: CC(C)c1cncc(S(C)(=O)=O)c1 | CC(C)c1[c]c(S(C)(=O)=O)cnc1 + [H] | 473.2
fluoro: CC(C)c1cncc(F)c1 | CC(C)c1[c]c(F)cnc1 + [H] | 477.2
nitro: CC(C)c1cncc([N+](=O)[O-])c1 | CC(C)c1[c]c([N+](=O)[O-])cnc1 + [H] | 479.0

**Deprotonation enthalpy**

substituent: molecule | product | deprotonation enthalpy (kJ/mol)
nitro: CS(=O)(=O)N1CCOC([N+](=O)[O-])C1 | CS(=O)(=O)N1CCO[C-]([N+](=O)[O-])C1 | 1440.3
carboxy: CS(=O)(=O)N1CCOC(C(=O)O)C1 | CS(=O)(=O)N1CCO[C-](C(=O)O)C1 | 1472.4
formyl: CS(=O)(=O)N1CCOC(C=O)C1 | CS(=O)(=O)N1CCO[C-](C=O)C1 | 1475.7
acetyl: CC(=O)C1CN(S(C)(=O)=O)CCO1 | CC(=O)[C-]1CN(S(C)(=O)=O)CCO1 | 1489.7
methoxycarbonyl: COC(=O)C1CN(S(C)(=O)=O)CCO1 | COC(=O)[C-]1CN(S(C)(=O)=O)CCO1 | 1490.2
cyano: CS(=O)(=O)N1CCOC(C#N)C1 | CS(=O)(=O)N1CCO[C-](C#N)C1 | 1496.1
methylsulfonyl: CS(=O)(=O)C1CN(S(C)(=O)=O)CCO1 | CS(=O)(=O)[C-]1CN(S(C)(=O)=O)CCO1 | 1496.6
carbamoyl: CS(=O)(=O)N1CCOC(C(N)=O)C1 | CS(=O)(=O)N1CCO[C-](C(N)=O)C1 | 1502.8